Electron affinities of radicals (calculated, gas phase, 298.15 K, ±0.5 kcal/mol):

| radical | anion | electron affinity (kcal/mol) |
| --- | --- | --- |
| C#CC[CH]S(N)(=O)=O | C#CC[CH-]S(N)(=O)=O | 50.3 |
| C#CCCS([NH])(=O)=O | C#CCCS([NH-])(=O)=O | 78.9 |
| [C]#CCCS(N)(=O)=O | [C-]#CCCS(N)(=O)=O | 87.1 |